Isomers (computed, isolated molecules, 298.15 K, ±1.1 kJ/mol)

C7H14O2:

isomer: relative enthalpy (kJ/mol)
COC/C(C)=C\CCO: 0.0
COC/C(C)=C/CCO: 5.1

C4H3FO2:

Oc1cocc1F: 0.0
O=C=C(F)CC=O: 59.4
O=C(O)CC#CF: 66.8